Calculated positions (pm), a relaxed molecule. Atoms in the order of the SMILES, hydrogens last

CC(=O)NC(=O)/C=C\[C@@H](O)Cc1ccccc1

32
CC(=O)NC(=O)/C=C\[C@@H](O)Cc1ccccc1
C 39.8 53.1 444.6
C -62.0 -55.0 463.5
O -104.5 -88.9 571.6
N -111.5 -121.0 350.4
C -81.1 -102.9 216.4
O 0.2 -21.3 177.1
C -157.7 -193.0 127.6
C -136.1 -204.6 -4.1
C -36.7 -130.1 -87.0
O -15.1 -210.3 -202.4
C -90.9 8.4 -125.4
C 10.3 83.9 -206.7
C 1.9 89.5 -345.7
C 99.4 155.4 -420.3
C 206.5 216.3 -356.2
C 216.1 210.9 -217.3
C 118.8 145.0 -143.3
H 0.2 131.6 380.7
H 65.0 91.9 542.7
H 127.9 13.9 394.4
H -179.5 -191.6 374.0
H -234.9 -253.8 173.0
H -197.2 -274.4 -60.2
H 56.2 -116.6 -31.5
H 44.7 -162.1 -260.2
H -183.1 -5.3 -182.1
H -113.6 62.6 -33.8
H -82.0 42.9 -395.7
H 91.3 159.3 -528.0
H 282.2 267.8 -413.8
H 299.2 258.3 -166.9
H 126.1 140.4 -35.4

Angles: C1–C2–O3 124°, C1–C2–N4 119°, O3–C2–N4 118°, C2–N4–C5 130°, N4–C5–O6 123°, N4–C5–C7 113°, O6–C5–C7 124°, C5–C7–C8 124°, C7–C8–C9 128°, C8–C9–O10 106°, C8–C9–C11 111°, O10–C9–C11 111°, C9–C11–C12 111°, C11–C12–C13 121°, C11–C12–C17 120°, C13–C12–C17 119°, C12–C13–C14 121°, C13–C14–C15 120°, C14–C15–C16 120°, C15–C16–C17 120°, C12–C17–C16 121°